## Computed conformers of C[S@](=O)/C=C\P (gas phase, atoms numbered as in the SMILES, hydrogens last, ±0.4 kJ/mol)

{"conformer": "1", "shape": "C1-S2-C4-C5 106°; C4-C5-P6-H12 -156°", "energy_above_the_lowest_kj_per_mol": 0.0}
{"conformer": "2", "shape": "C1-S2-C4-C5 123°; C4-C5-P6-H12 55°", "energy_above_the_lowest_kj_per_mol": 0.3}
{"conformer": "3", "shape": "C1-S2-C4-C5 -113°; C4-C5-P6-H12 -38°", "energy_above_the_lowest_kj_per_mol": 3.7}
{"conformer": "4", "shape": "C1-S2-C4-C5 -107°; C4-C5-P6-H12 -131°", "energy_above_the_lowest_kj_per_mol": 3.7}
{"conformer": "5", "shape": "C1-S2-C4-C5 -99°; C4-C5-P6-H12 -55°", "energy_above_the_lowest_kj_per_mol": 13.8}